## Computed conformers (gas phase, atoms numbered as in the SMILES, hydrogens last, from a machine-learned potential, ±0.1 kcal/mol)

### c1cnc(C[C@@H]2CC[C@@H]3CCCCN[C@@H]3CC2)nn1

conformer: shape | energy above the lowest (kcal/mol)
1: N3-C4-C5-C6 68°; C4-C5-C6-C7 -170° | 0.00
2: N3-C4-C5-C6 -110°; C4-C5-C6-C7 -171° | 0.23
3: N3-C4-C5-C6 -67°; C4-C5-C6-C7 -58° | 0.48
4: N3-C4-C5-C6 65°; C4-C5-C6-C7 -169° | 0.54
5: N3-C4-C5-C6 88°; C4-C5-C6-C7 69° | 1.21

### c1cnc(C[C@@H]2CC[C@@H]3CCCCN[C@H]3CC2)nn1

1: N3-C4-C5-C6 69°; C4-C5-C6-C7 180° | 0.00
2: N3-C4-C5-C6 106°; C4-C5-C6-C7 -67° | 0.25
3: N3-C4-C5-C6 -92°; C4-C5-C6-C7 52° | 0.27
4: N3-C4-C5-C6 105°; C4-C5-C6-C7 -67° | 0.47

### c1cnc(C[C@@H]2CC[C@H]3CCCCN[C@@H]3CC2)nn1

1: N3-C4-C5-C6 -68°; C4-C5-C6-C7 -65° | 0.00
2: N3-C4-C5-C6 62°; C4-C5-C6-C7 -178° | 0.20
3: N3-C4-C5-C6 -111°; C4-C5-C6-C7 -178° | 0.43
4: N3-C4-C5-C6 65°; C4-C5-C6-C7 -168° | 1.60
5: N3-C4-C5-C6 -113°; C4-C5-C6-C7 -171° | 1.81

### c1cnc(C[C@@H]2CC[C@H]3CCCCN[C@H]3CC2)nn1

1: N3-C4-C5-C6 69°; C4-C5-C6-C7 -167° | 0.00
2: N3-C4-C5-C6 -68°; C4-C5-C6-C7 -58° | 0.01
3: N3-C4-C5-C6 65°; C4-C5-C6-C7 -170° | 0.67
4: N3-C4-C5-C6 87°; C4-C5-C6-C7 67° | 0.99
5: N3-C4-C5-C6 109°; C4-C5-C6-C7 -59° | 1.05

### c1cnc(C[C@@H]2CCC[C@@H]3S[C@@H]23)nn1

1: N3-C4-C5-C6 69°; C4-C5-C6-C7 177°; C5 on C6 equatorial; S11 on C10 equatorial; S11 on C12 equatorial | 0.00
2: N3-C4-C5-C6 72°; C4-C5-C6-C7 176° | 3.23
3: N3-C4-C5-C6 -72°; C4-C5-C6-C7 -66° | 3.59
4: N3-C4-C5-C6 88°; C4-C5-C6-C7 58° | 3.90

### c1cnc(C[C@@H]2CCC[C@@H]3S[C@H]23)nn1

1: N3-C4-C5-C6 -114°; C4-C5-C6-C7 -179° | 0.00
2: N3-C4-C5-C6 -151°; C4-C5-C6-C7 179° | 0.18
3: N3-C4-C5-C6 99°; C4-C5-C6-C7 67° | 0.83
4: N3-C4-C5-C6 109°; C4-C5-C6-C7 -59° | 1.81